# Conformers of N#C[C@H]1C[C@@]([N+](=O)[O-])([C@@](NN)(Oc2cscn2)[N+](=O)[O-])CN1, calculated (isolated molecules, atoms numbered as in the SMILES, hydrogens last, machine-learned potential, ±0.4 kJ/mol)

conformer: shape | energy above the lowest (kJ/mol)
1: C4-C5-N6-O7 -15°; C4-C5-C9-N10 -71°; C5-C9-N10-N11 73°; C9-N10-N11-H27 -153°; C5-C9-O12-C13 176°; hydrogen bond N11-H···N17 2.27 Å | 0.00
2: C4-C5-N6-O7 56°; C4-C5-C9-N10 -159°; C5-C9-N10-N11 -50°; C9-N10-N11-H27 147°; C5-C9-O12-C13 170°; hydrogen bond N10-H···N17 2.12 Å | 8.50
3: C4-C5-N6-O7 -88°; C4-C5-C9-N10 -159°; C5-C9-N10-N11 -37°; C9-N10-N11-H27 147°; C5-C9-O12-C13 174°; hydrogen bond N10-H···N17 2.16 Å | 8.70
4: C4-C5-N6-O7 -123°; C4-C5-C9-N10 -157°; C5-C9-N10-N11 -50°; C9-N10-N11-H27 144°; C5-C9-O12-C13 171°; hydrogen bond N10-H···N17 2.12 Å | 9.32
5: C4-C5-N6-O7 -144°; C4-C5-C9-N10 -177°; C5-C9-N10-N11 88°; C9-N10-N11-H27 -141°; C5-C9-O12-C13 178° | 18.85